# Tautomers (computed, gas phase, 298.15 K, machine-learned potential, ±0.5 kcal/mol)

tautomer A                        tautomer B                        ΔH (A to B) (kcal/mol)  ΔG (A to B) (kcal/mol)  B at equilibrium (%)
COC(O)=C1C=NC(=O)N=C1             COC(=O)c1cnc(O)nc1                -39.4                   -38.8                   >99
COC(=O)c1cnc(=O)[nH]c1            COC(=O)c1cnc(O)nc1                -1.7                    -1.4                    92
COC(=O)C1C=NC(=O)N=C1             COC(=O)c1cnc(O)nc1                -30.6                   -30.0                   >99
CN(C)c1nc2cc(-c3ccccc3)ccc2[nH]1  CN(C)c1nc2ccc(-c3ccccc3)cc2[nH]1  -0.1                    -0.1                    56